Conformers, calculated (isolated molecules, atoms numbered as in the SMILES, hydrogens last, machine-learned potential, ±0.4 kJ/mol):

CSc1cc(N)cc(O[C@@](C)(/C=N/O)S(N)(=O)=O)c1N(C)CN:

conformer: shape | ΔE (kJ/mol)
1: C1-S2-C3-C4 -80°; C4-C5-N6-H28 25°; C7-C8-O9-C10 69°; C8-O9-C10-C11 -159°; O9-C10-C12-N13 -113° | 0.0
2: C1-S2-C3-C4 -119°; C4-C5-N6-H28 26°; C7-C8-O9-C10 64°; C8-O9-C10-C11 22°; O9-C10-C12-N13 22° | 9.8
3: C1-S2-C3-C4 70°; C4-C5-N6-H28 26°; C7-C8-O9-C10 100°; C8-O9-C10-C11 4°; O9-C10-C12-N13 1°; hydrogen bond N23-H···N13 2.29 Å | 10.5
4: C1-S2-C3-C4 115°; C4-C5-N6-H28 -27°; C7-C8-O9-C10 68°; C8-O9-C10-C11 5°; O9-C10-C12-N13 -133° | 11.6
5: C1-S2-C3-C4 -75°; C4-C5-N6-H28 159°; C7-C8-O9-C10 101°; C8-O9-C10-C11 1°; O9-C10-C12-N13 -139° | 17.2

CSc1cc(N)ccc1CNc1ccccc1C(N)=O:

1: C1-S2-C3-C4 1°; C4-C5-N6-H25 158°; C8-C9-C10-N11 -7°; C9-C10-N11-C12 -76°; C10-N11-C12-C13 3°; hydrogen bond N11-H···O20 1.86 Å | 0.0
2: C1-S2-C3-C4 114°; C4-C5-N6-H25 156°; C8-C9-C10-N11 36°; C9-C10-N11-C12 64°; C10-N11-C12-C13 14°; hydrogen bond N11-H···O20 1.88 Å | 3.1
3: C1-S2-C3-C4 75°; C4-C5-N6-H25 -156°; C8-C9-C10-N11 -97°; C9-C10-N11-C12 -167°; C10-N11-C12-C13 -12°; hydrogen bond N11-H···O20 1.90 Å | 4.1
4: C1-S2-C3-C4 115°; C4-C5-N6-H25 -156°; C8-C9-C10-N11 28°; C9-C10-N11-C12 75°; C10-N11-C12-C13 -6°; hydrogen bond N11-H···O20 1.86 Å | 4.9